Bonds broken and formed (calculated, gas phase, 298.15 K, bond dissociation enthalpies in kJ/mol, ±2 kJ/mol):

CC(=O)C=C(O)c1ccc(Cl)cc1 + N → NO + CC(=O)C=Cc1ccc(Cl)cc1: ΔH 226.4 kJ/mol
  broken: O-C in CC(=O)C=C(O)c1ccc(Cl)cc1 474.8, N-H in N 448.6
  formed: O-N in NO 265.9, C-H in CC(=O)C=Cc1ccc(Cl)cc1 431.1

CC(O)=CC(=O)O + N → NCC(O)=CC(=O)O + [H][H]: ΔH 84.6 kJ/mol
  broken: C-H in CC(O)=CC(=O)O 383.5, N-H in N 448.6
  formed: C-N in NCC(O)=CC(=O)O 312.1, H-H in [H][H] 435.4

CC(=O)OC(C)OC(C)=O + Br → CC(=O)OC(C)Br + CC(=O)O: ΔH 0.0 kJ/mol
  broken: C-O in CC(=O)OC(C)OC(C)=O 380.6, Br-H in Br 364.7
  formed: C-Br in CC(=O)OC(C)Br 288.0, O-H in CC(=O)O 457.3